Relaxed molecules, computed positions (Å). Atoms in the order of the SMILES, hydrogens last

| atom | x (Å) | y (Å) | z (Å) |
| --- | --- | --- | --- |
| O1 | 0.075 | 2.637 | -1.285 |
| C2 | 0.276 | 1.342 | -0.748 |
| C3 | 1.045 | 1.505 | 0.548 |
| Si4 | 2.579 | 2.568 | 0.333 |
| C5 | -1.072 | 0.650 | -0.569 |
| O6 | -1.671 | 0.691 | -1.864 |
| C7 | -0.933 | -0.758 | -0.056 |
| C8 | -1.185 | -1.053 | 1.281 |
| C9 | -1.018 | -2.343 | 1.774 |
| C10 | -0.601 | -3.330 | 0.901 |
| F11 | -0.444 | -4.581 | 1.363 |
| C12 | -0.346 | -3.076 | -0.436 |
| C13 | -0.514 | -1.780 | -0.908 |
| H14 | -0.524 | 2.539 | -2.032 |
| H15 | 0.862 | 0.734 | -1.450 |
| H16 | 1.344 | 0.526 | 0.926 |
| H17 | 0.400 | 1.961 | 1.304 |
| H18 | 2.259 | 3.999 | 0.217 |
| H19 | 3.318 | 2.125 | -0.868 |
| H20 | 3.451 | 2.379 | 1.513 |
| H21 | -1.662 | 1.245 | 0.136 |
| H22 | -2.552 | 0.318 | -1.806 |
| H23 | -1.516 | -0.269 | 1.949 |
| H24 | -1.213 | -2.589 | 2.807 |
| H25 | -0.025 | -3.879 | -1.082 |
| H26 | -0.331 | -1.560 | -1.950 |

Bonds of each atom but hydrogen, with their lengths:
O1: C2 1.416, H14 0.963
C2: O1 1.416, C3 1.516, C5 1.526, H15 1.098
C3: C2 1.516, Si4 1.879, H16 1.091, H17 1.093
Si4: C3 1.879, H18 1.471, H19 1.478, H20 1.479
C5: C2 1.526, O6 1.427, C7 1.505, H21 1.095
O6: C5 1.427, H22 0.958
C7: C5 1.505, C8 1.392, C13 1.395
C8: C7 1.392, C9 1.391, H23 1.082
C9: C8 1.391, C10 1.382, H24 1.080
C10: C9 1.382, F11 1.343, C12 1.385
F11: C10 1.343
C12: C10 1.385, C13 1.389, H25 1.079
C13: C7 1.395, C12 1.389, H26 1.081

Aromatic bonds: C7:C8, C7:C13, C8:C9, C9:C10, C10:C12, C12:C13

SMILES: O[C@@H](C[SiH3])[C@@H](O)c1ccc(F)cc1

| atom | x (Å) | y (Å) | z (Å) |
| --- | --- | --- | --- |
| C1 | -1.619 | -0.623 | -3.365 |
| C2 | -1.275 | 0.356 | -2.752 |
| C3 | -0.836 | 1.538 | -2.017 |
| C4 | 0.144 | 1.250 | -0.861 |
| O5 | 0.690 | 2.461 | -0.416 |
| C6 | -0.576 | 0.565 | 0.297 |
| O7 | -0.918 | 1.254 | 1.242 |
| C8 | -0.790 | -0.907 | 0.252 |
| P9 | 0.488 | -1.856 | 1.232 |
| C10 | 2.044 | -0.987 | 0.779 |
| C11 | 0.234 | -1.144 | 2.900 |
| H12 | -1.930 | -1.479 | -3.911 |
| H13 | -0.313 | 2.212 | -2.695 |
| H14 | -1.695 | 2.079 | -1.621 |
| H15 | 0.946 | 0.607 | -1.228 |
| H16 | 0.219 | 2.668 | 0.404 |
| H17 | -1.752 | -1.156 | 0.700 |
| H18 | -0.765 | -1.281 | -0.771 |
| H19 | 2.018 | 0.088 | 0.964 |
| H20 | 2.287 | -1.169 | -0.268 |
| H21 | 2.844 | -1.420 | 1.380 |
| H22 | 0.248 | -0.055 | 2.903 |
| H23 | -0.719 | -1.486 | 3.301 |
| H24 | 1.026 | -1.519 | 3.548 |

Bonds of each atom but hydrogen, with their lengths:
C1: C2 1.205, H12 1.062
C2: C1 1.205, C3 1.459
C3: C2 1.459, C4 1.543, H13 1.090, H14 1.090
C4: C3 1.543, O5 1.401, C6 1.526, H15 1.091
O5: C4 1.401, H16 0.968
C6: C4 1.526, O7 1.218, C8 1.488
O7: C6 1.218
C8: C6 1.488, P9 1.869, H17 1.090, H18 1.090
P9: C8 1.869, C10 1.839, C11 1.831
C10: P9 1.839, H19 1.091, H20 1.090, H21 1.090
C11: P9 1.831, H22 1.089, H23 1.089, H24 1.090

Double bond: C6=O7
Triple bond: C1#C2

SMILES: C#CC[C@@H](O)C(=O)CP(C)C